Geometry (calculated, gas phase, Å, at the energy minimum)

**CC(=O)N/C=C/[C@@H]1C[C@H]1c1ccncc1, C12H14N2O**

Rotational constants (GHz): 2.496, 0.179, 0.175

29
CC(=O)N/C=C/[C@@H]1C[C@H]1c1ccncc1 C12H14N2O
C -3.7368 -4.1989 1.3683
C -3.2945 -2.7583 1.3736
O -4.0541 -1.8425 1.6168
N -1.9734 -2.5515 1.0660
C -1.4118 -1.2774 1.0120
C -0.1380 -1.0393 0.6915
C 0.4501 0.3154 0.6227
C -0.3936 1.5266 0.4019
C 0.5052 1.0444 -0.7115
C 1.7108 1.8051 -1.0972
C 2.4591 2.5526 -0.1867
C 3.5864 3.2316 -0.6265
N 4.0206 3.2256 -1.8902
C 3.3005 2.5111 -2.7576
C 2.1594 1.7965 -2.4162
H -4.3366 -4.3790 2.2557
H -2.9066 -4.9013 1.3397
H -4.3698 -4.3629 0.4980
H -1.3926 -3.3471 0.8716
H -2.1138 -0.4967 1.2636
H 0.5223 -1.8706 0.4640
H 1.3361 0.4637 1.2289
H -0.1085 2.4408 0.9010
H -1.4558 1.3955 0.2626
H 0.0060 0.5384 -1.5267
H 2.1772 2.6155 0.8558
H 4.1729 3.8138 0.0728
H 3.6546 2.5097 -3.7807
H 1.6245 1.2392 -3.1734

**CC(=O)N/C=C\[C@@H]1C[C@@H]1c1ccncc1, C12H14N2O**

Rotational constants (GHz): 0.697, 0.605, 0.403

29
CC(=O)N/C=C\[C@@H]1C[C@@H]1c1ccncc1 C12H14N2O
C 1.8853 0.8811 -2.5229
C 2.2154 1.1550 -1.0793
O 3.3503 1.2072 -0.6544
N 1.1171 1.3168 -0.2633
C 1.2302 1.3633 1.1183
C 0.1962 1.3552 1.9671
C -1.2388 1.3611 1.5859
C -2.1782 0.3727 2.2022
C -1.8913 0.2702 0.7285
C -1.1291 -0.8503 0.1368
C -0.2069 -1.6260 0.8385
C 0.5050 -2.6086 0.1630
N 0.3604 -2.8845 -1.1367
C -0.5429 -2.1581 -1.7984
C -1.2961 -1.1469 -1.2169
H 1.7480 -0.1933 -2.6483
H 2.7172 1.2020 -3.1409
H 0.9716 1.3825 -2.8373
H 0.2052 1.1813 -0.6642
H 2.2538 1.3895 1.4596
H 0.4274 1.3932 3.0233
H -1.6600 2.3437 1.4051
H -3.1637 0.6980 2.4975
H -1.7364 -0.3846 2.8343
H -2.6770 0.6372 0.0816
H -0.0197 -1.4633 1.8893
H 1.2356 -3.2051 0.6942
H -0.6685 -2.3947 -2.8476
H -2.0098 -0.5945 -1.8149

**CC(=O)N/C=C\[C@@H]1C[C@H]1c1ccncc1, C12H14N2O**

Rotational constants (GHz): 0.841, 0.396, 0.292

29
CC(=O)N/C=C\[C@@H]1C[C@H]1c1ccncc1 C12H14N2O
C 0.8984 -2.3356 -2.4285
C -0.1354 -1.3462 -2.9018
O -0.5034 -1.2748 -4.0559
N -0.6555 -0.5448 -1.9128
C -1.6572 0.3903 -2.1476
C -2.1477 1.1822 -1.1866
C -1.6588 1.1101 0.2122
C -1.3098 2.3412 0.9816
C -0.1990 1.4468 0.4943
C 0.5915 0.5987 1.4084
C 0.0771 0.0661 2.5913
C 0.8781 -0.7576 3.3701
N 2.1369 -1.0869 3.0648
C 2.6259 -0.5725 1.9349
C 1.9052 0.2594 1.0867
H 0.4075 -3.2923 -2.2541
H 1.6360 -2.4719 -3.2132
H 1.3874 -2.0239 -1.5072
H -0.2976 -0.6404 -0.9778
H -1.9961 0.4156 -3.1714
H -2.9356 1.8773 -1.4394
H -2.0398 0.2875 0.8093
H -1.5085 2.3533 2.0432
H -1.4176 3.2915 0.4802
H 0.3489 1.8149 -0.3630
H -0.9330 0.2822 2.9125
H 0.4891 -1.1769 4.2890
H 3.6473 -0.8387 1.6943
H 2.3657 0.6454 0.1865